Geometry and vibrations of CC(=O)ON1CC[C@@H](O)CC1=O, C7H11NO4 (computed, gas phase, Å, at the energy minimum)

Harmonic vibrations (cm^-1): 57, 76, 95, 114, 133, 156, 246, 276, 290, 326, 354, 371, 419, 442, 490, 542, 600, 608, 652, 691, 780, 848, 878, 923, 966, 1014, 1021, 1066, 1083, 1102, 1111, 1126, 1171, 1213, 1229, 1234, 1272, 1297, 1314, 1339, 1361, 1401, 1406, 1448, 1452, 1475, 1481, 1486, 1501, 1534, 1761, 1842, 3003, 3046, 3055, 3059, 3068, 3108, 3118, 3121, 3148, 3183, 3838
Zero-point energy: 489 kJ/mol
Entropy at 298.15 K (vibrations below 60 cm^-1 counted as 60): 448.3 J/(mol K)
Rotational constants (GHz): 2.096, 0.592, 0.537

23
CC(=O)ON1CC[C@@H](O)CC1=O C7H11NO4
C -2.703 -2.740 -0.155
C -1.632 -1.758 0.194
O -1.344 -1.351 1.280
O -0.992 -1.356 -0.960
N -0.125 -0.282 -0.755
C 1.188 -0.695 -0.279
C 2.105 0.509 -0.177
C 1.432 1.598 0.627
O 2.356 2.665 0.756
C 0.166 2.039 -0.091
C -0.766 0.895 -0.428
O -1.970 1.014 -0.485
H -2.367 -3.417 -0.935
H -2.991 -3.285 0.737
H -3.556 -2.180 -0.534
H 1.576 -1.417 -0.994
H 1.085 -1.183 0.692
H 3.036 0.212 0.301
H 2.342 0.898 -1.169
H 1.171 1.201 1.614
H 1.954 3.354 1.289
H 0.451 2.530 -1.024
H -0.415 2.746 0.497